Isomers of C9H16O2, calculated (gas phase, 298.15 K, from a machine-learned potential, ±2 kJ/mol)

{"isomer": "C=C[C@H](COC)O/C=C\\CC", "enthalpy_above_the_lowest_of_these_kj_per_mol": 193.4}
{"isomer": "C(OCC1CC1)OCC1CC1", "enthalpy_above_the_lowest_of_these_kj_per_mol": 232.8}
{"isomer": "C=C[C@H](C)OC/C=C/COC", "enthalpy_above_the_lowest_of_these_kj_per_mol": 199.7}
{"isomer": "O=C(O)CCCCCC1CC1", "enthalpy_above_the_lowest_of_these_kj_per_mol": 0.0}